Bond strengths, computed (isolated molecules, 298.15 K, from a machine-learned potential, ±1.8 kJ/mol)

**N#CCC#CCF**

bond: radicals formed; bond dissociation enthalpy (kJ/mol)
C-H: N#C[CH]C#CCF + hydrogen atom ([H]); 350.7
C-H: N#CCC#C[CH]F + hydrogen atom ([H]); 374.2
C-F: [CH2]C#CCC#N + fluorine atom ([F]); 408.5
C-C: [C]#N + [CH2]C#CCF; 438.8
C-C: [CH2]C#N + [C]#CCF; 478.0
C-C: [C]#CCC#N + [CH2]F; 517.9

**N#CCC#CCO**

C-O: [CH2]C#CCC#N + hydroxyl radical ([OH]); 338.7
C-H: N#C[CH]C#CCO + hydrogen atom ([H]); 350.3
C-H: N#CCC#C[CH]O + hydrogen atom ([H]); 351.2
C-C: [C]#N + [CH2]C#CCO; 440.6
O-H: N#CCC#CC[O] + hydrogen atom ([H]); 445.4
C-C: [CH2]C#N + [C]#CCO; 476.9
C-C: [C]#CCC#N + [CH2]O; 504.3

**NC#CCCCO**

C-C: [CH2]C#CN + [CH2]CO; 325.1
N-H: [NH]C#CCCCO + hydrogen atom ([H]); 356.3
C-H: NC#C[CH]CCO + hydrogen atom ([H]); 365.4
C-C: [CH2]CC#CN + [CH2]O; 369.3
C-H: NC#CCC[CH]O + hydrogen atom ([H]); 392.3
C-O: [CH2]CCC#CN + hydroxyl radical ([OH]); 398.1
C-H: NC#CC[CH]CO + hydrogen atom ([H]); 423.1
O-H: NC#CCCC[O] + hydrogen atom ([H]); 439.5
C-C: [C]#CN + [CH2]CCO; 458.9
C-N: amino radical ([NH2]) + [C]#CCCCO; 499.1

**NC#CCCl**

C-Cl: [CH2]C#CN + chlorine atom ([Cl]); 292.1
N-H: [NH]C#CCCl + hydrogen atom ([H]); 362.0
C-H: NC#C[CH]Cl + hydrogen atom ([H]); 363.7
C-C: [C]#CN + [CH2]Cl; 441.5
C-N: amino radical ([NH2]) + [C]#CCCl; 510.4

**NCC#CC1CO1**

C-N: amino radical ([NH2]) + [CH2]C#CC1CO1; 306.0
C-H: N[CH]C#CC1CO1 + hydrogen atom ([H]); 338.5
C-H: NCC#C[C]1CO1 + hydrogen atom ([H]); 406.6
N-H: [NH]CC#CC1CO1 + hydrogen atom ([H]); 424.3
C-H: NCC#CC1[CH]O1 + hydrogen atom ([H]); 433.9
C-C: [CH2]N + [C]#CC1CO1; 491.0
C-C: [C]#CCN + [CH]1CO1; 534.7

**NCC#CCCl**

C-Cl: [CH2]C#CCN + chlorine atom ([Cl]); 292.6
C-N: amino radical ([NH2]) + [CH2]C#CCCl; 307.9
C-H: N[CH]C#CCCl + hydrogen atom ([H]); 337.3
C-H: NCC#C[CH]Cl + hydrogen atom ([H]); 363.9
N-H: [NH]CC#CCCl + hydrogen atom ([H]); 424.4
C-C: [CH2]N + [C]#CCCl; 492.3
C-C: [C]#CCN + [CH2]Cl; 500.1

**NCCC#CCCO**

C-C: [CH2]N + [CH2]C#CCCO; 301.8
C-C: [CH2]C#CCCN + [CH2]O; 320.0
C-N: amino radical ([NH2]) + [CH2]CC#CCCO; 365.1
C-H: NCCC#C[CH]CO + hydrogen atom ([H]); 375.1
C-H: NC[CH]C#CCCO + hydrogen atom ([H]); 376.2
C-H: N[CH]CC#CCCO + hydrogen atom ([H]); 392.6
C-H: NCCC#CC[CH]O + hydrogen atom ([H]); 400.8
C-O: [CH2]CC#CCCN + hydroxyl radical ([OH]); 402.6
N-H: [NH]CCC#CCCO + hydrogen atom ([H]); 415.7
O-H: NCCC#CCC[O] + hydrogen atom ([H]); 443.6
C-C: [CH2]CN + [C]#CCCO; 524.9
C-C: [C]#CCCN + [CH2]CO; 525.3